**Acidities, computed (gas phase, 298.15 K, machine-learned potential, ±0.02 eV)**

NC(=O)c1nccc(-c2ccccc2)n1

ion formed: atom; deprotonation enthalpy (eV)
- [NH-]C(=O)c1nccc(-c2ccccc2)n1: N; 15.560

C=C(C)CC(Cl)C(C)=O

- C=C(C)C[C-](Cl)C(C)=O: C; 15.376
- C=C(C)CC(Cl)C([CH2-])=O: C; 15.449

N#CCc1ccccn1

- N#C[CH-]c1ccccn1: C; 15.030

N#CC(N)CCF

- N#C[C-](N)CCF: C; 16.063
- N#CC([NH-])CCF: N; 16.146